**Calculated acidities (gas phase, 298.15 K, ±2 kJ/mol)**

FC(F)(F)c1ccc2cccc(S)c2c1

| ion formed | atom | deprotonation enthalpy (kJ/mol) |
| --- | --- | --- |
| FC(F)(F)c1ccc2cccc([S-])c2c1 | S | 1375.7 |

CC(CCN(C)C)C(=O)O

| ion formed | atom | deprotonation enthalpy (kJ/mol) |
| --- | --- | --- |
| CC(CCN(C)C)C(=O)[O-] | O | 1446.3 |
| C[C-](CCN(C)C)C(=O)O | C | 1546.1 |

CC(=O)c1ccn[nH]1

| ion formed | atom | deprotonation enthalpy (kJ/mol) |
| --- | --- | --- |
| [CH2-]C(=O)c1ccn[nH]1 | C | 1485.8 |

C#CN1CCC(C(N)=O)C1

| ion formed | atom | deprotonation enthalpy (kJ/mol) |
| --- | --- | --- |
| C#CN1CCC(C([NH-])=O)C1 | N | 1478.5 |
| C#CN1CC[C-](C(N)=O)C1 | C | 1537.4 |
| [C-]#CN1CCC(C(N)=O)C1 | C | 1558.5 |

NCCC(=O)c1cccc(Cl)c1

| ion formed | atom | deprotonation enthalpy (kJ/mol) |
| --- | --- | --- |
| NC[CH-]C(=O)c1cccc(Cl)c1 | C | 1473.1 |
| [NH-]CCC(=O)c1cccc(Cl)c1 | N | 1600.5 |

C#Cc1cc(C(F)(F)F)nc(Br)n1

| ion formed | atom | deprotonation enthalpy (kJ/mol) |
| --- | --- | --- |
| [C-]#Cc1cc(C(F)(F)F)nc(Br)n1 | C | 1459.0 |

CS(=O)(=O)C1CN(c2ccccc2)CCO1

| ion formed | atom | deprotonation enthalpy (kJ/mol) |
| --- | --- | --- |
| [CH2-]S(=O)(=O)C1CN(c2ccccc2)CCO1 | C | 1513.2 |
| CS(=O)(=O)[C-]1CN(c2ccccc2)CCO1 | C | 1526.1 |

CC(=O)NC(O)C(=O)OCCN

| ion formed | atom | deprotonation enthalpy (kJ/mol) |
| --- | --- | --- |
| CC(=O)[N-]C(O)C(=O)OCCN | N | 1439.0 |
| CC(=O)NC([O-])C(=O)OCCN | O | 1471.1 |
| CC(=O)N[C-](O)C(=O)OCCN | C | 1508.5 |
| [CH2-]C(=O)NC(O)C(=O)OCCN | C | 1530.7 |

N#CCC1C=C1CCO

| ion formed | atom | deprotonation enthalpy (kJ/mol) |
| --- | --- | --- |
| N#CCC1C=C1CC[O-] | O | 1514.1 |
| N#C[CH-]C1C=C1CCO | C | 1524.7 |

NC(=O)c1ccc2ccc(C=O)cc2n1

| ion formed | atom | deprotonation enthalpy (kJ/mol) |
| --- | --- | --- |
| [NH-]C(=O)c1ccc2ccc(C=O)cc2n1 | N | 1481.4 |